## Enthalpies of isomers (computed, isolated molecules, 298.15 K, from a machine-learned potential, ±0.18 kcal/mol)

### C8H13N

isomer: enthalpy above the lowest of these (kcal/mol)
C#C[C@H]1CCC[C@@H]1CN: 0.2
C#C[C@H]1CCC[C@H]1CN: 0.0

### C5H7NOSi

C#C[C@H]1NC(=O)[C@@H]1[SiH3]: 0.1
C#C[C@H]1NC(=O)[C@H]1[SiH3]: 0.0